## Conformers (calculated, gas phase, atoms numbered as in the SMILES, hydrogens last, from a machine-learned potential, ±0.1 kcal/mol)

### C=Cc1cccc(NC[N+](=O)[O-])c1

| conformer | shape | relative energy (kcal/mol) |
| --- | --- | --- |
| 1 | C1-C2-C3-C4 166°; C6-C7-N8-C9 -172°; C7-N8-C9-N10 65°; N8-C9-N10-O11 33° | 0.00 |
| 2 | C1-C2-C3-C4 10°; C6-C7-N8-C9 12°; C7-N8-C9-N10 67°; N8-C9-N10-O11 27° | 0.30 |
| 3 | C1-C2-C3-C4 -14°; C6-C7-N8-C9 -172°; C7-N8-C9-N10 66°; N8-C9-N10-O11 29° | 0.31 |
| 4 | C1-C2-C3-C4 -12°; C6-C7-N8-C9 12°; C7-N8-C9-N10 65°; N8-C9-N10-O11 28° | 0.31 |
| 5 | C1-C2-C3-C4 164°; C6-C7-N8-C9 -12°; C7-N8-C9-N10 -66°; N8-C9-N10-O11 -27° | 0.38 |

### C[Si](C)(C)[C@@H](O)[C@@H](O)CC=O

| conformer | shape | relative energy (kcal/mol) |
| --- | --- | --- |
| 1 | C1-Si2-C5-O6 -169°; Si2-C5-O6-H22 -177°; Si2-C5-C7-O8 179°; C5-C7-O8-H24 -180°; C5-C7-C9-C10 -173°; hydrogen bond O8-H···O11 2.03 Å | 0.00 |
| 2 | C1-Si2-C5-O6 158°; Si2-C5-O6-H22 -47°; Si2-C5-C7-O8 55°; C5-C7-O8-H24 -176°; C5-C7-C9-C10 180°; hydrogen bond O8-H···O11 2.11 Å | 1.14 |
| 3 | C1-Si2-C5-O6 41°; Si2-C5-O6-H22 46°; Si2-C5-C7-O8 46°; C5-C7-O8-H24 70°; C5-C7-C9-C10 -71°; hydrogen bond O8-H···O11 2.04 Å | 2.89 |

### C[Si](C)(C)[C@@H](O)[C@H](O)CC=O

| conformer | shape | relative energy (kcal/mol) |
| --- | --- | --- |
| 1 | C1-Si2-C5-O6 -165°; Si2-C5-O6-H22 66°; Si2-C5-C7-O8 -59°; C5-C7-O8-H24 -179°; C5-C7-C9-C10 176°; hydrogen bond O8-H···O11 2.04 Å | 0.00 |
| 2 | C1-Si2-C5-O6 -72°; Si2-C5-O6-H22 169°; Si2-C5-C7-O8 -172°; C5-C7-O8-H24 169°; C5-C7-C9-C10 178°; hydrogen bond O6-H···O8 2.11 Å; hydrogen bond O8-H···O11 2.14 Å | 0.75 |
| 3 | C1-Si2-C5-O6 -79°; Si2-C5-O6-H22 169°; Si2-C5-C7-O8 -174°; C5-C7-O8-H24 -71°; C5-C7-C9-C10 65°; hydrogen bond O6-H···O8 2.21 Å; hydrogen bond O8-H···O11 2.10 Å | 1.80 |
| 4 | C1-Si2-C5-O6 -170°; Si2-C5-O6-H22 -159°; Si2-C5-C7-O8 66°; C5-C7-O8-H24 171°; C5-C7-C9-C10 -175°; hydrogen bond O8-H···O11 2.17 Å | 3.21 |
| 5 | C1-Si2-C5-O6 41°; Si2-C5-O6-H22 -59°; Si2-C5-C7-O8 -176°; C5-C7-O8-H24 44°; C5-C7-C9-C10 57°; hydrogen bond O8-H···O6 2.14 Å | 3.29 |

### COC[C@@H](CC=O)Cc1ccc(N)cc1

| conformer | shape | relative energy (kcal/mol) |
| --- | --- | --- |
| 1 | C1-O2-C3-C4 -175°; O2-C3-C4-C5 -62°; C3-C4-C5-C6 -162°; C4-C5-C6-O7 6°; C3-C4-C8-C9 60° | 0.00 |
| 2 | C1-O2-C3-C4 -179°; O2-C3-C4-C5 56°; C3-C4-C5-C6 65°; C4-C5-C6-O7 0°; C3-C4-C8-C9 -178° | 0.57 |
| 3 | C1-O2-C3-C4 -171°; O2-C3-C4-C5 63°; C3-C4-C5-C6 -64°; C4-C5-C6-O7 138°; C3-C4-C8-C9 174° | 0.91 |
| 4 | C1-O2-C3-C4 179°; O2-C3-C4-C5 -66°; C3-C4-C5-C6 -67°; C4-C5-C6-O7 121°; C3-C4-C8-C9 56° | 1.02 |
| 5 | C1-O2-C3-C4 -178°; O2-C3-C4-C5 175°; C3-C4-C5-C6 -73°; C4-C5-C6-O7 -4°; C3-C4-C8-C9 174° | 1.09 |

### Cc1cnnc(N)c1S(N)(=O)=O

| conformer | shape | relative energy (kcal/mol) |
| --- | --- | --- |
| 1 | N5-C6-N7-H17 -10°; C6-C8-S9-N10 62°; C8-S9-N10-H19 -57°; hydrogen bond N7-H···O12 2.12 Å | 0.00 |
| 2 | N5-C6-N7-H17 -162°; C6-C8-S9-N10 109°; C8-S9-N10-H19 -98°; hydrogen bond N7-H···O12 1.94 Å | 1.81 |

### CSc1ncccc1N(C)C

| conformer | shape | relative energy (kcal/mol) |
| --- | --- | --- |
| 1 | C1-S2-C3-N4 -2°; C7-C8-N9-C10 105° | 0.00 |
| 2 | C1-S2-C3-N4 0°; C7-C8-N9-C10 113° | 3.64 |
| 3 | C1-S2-C3-N4 143°; C7-C8-N9-C10 115° | 4.78 |